## Calculated enthalpies of homolysis (gas phase, 298.15 K, some bonds left out, machine-learned potential, ±0.4 kcal/mol)

### O=C(O)PCC(F)F

bond: radicals formed | enthalpy of homolysis (kcal/mol)
C-F: O=C(O)PC[CH]F + fluorine atom, [F] | 119.6
C-O: O=[C]PCC(F)F + hydroxyl radical, [OH] | 103.2
C-H: O=C(O)PC[C](F)F + hydrogen atom, [H] | 101.2
C-H: O=C(O)P[CH]C(F)F + hydrogen atom, [H] | 99.9
C-C: [CH2]PC(=O)O + F[CH]F | 92.1
P-H: O=C(O)[P]CC(F)F + hydrogen atom, [H] | 82.0
C-P: O=C(O)[PH] + [CH2]C(F)F | 76.4
C-P: O=[C]O + FC(F)C[PH] | 72.8

### O=C(O)PCCF

C-F: [CH2]CPC(=O)O + fluorine atom, [F] | 111.3
C-O: O=[C]PCCF + hydroxyl radical, [OH] | 102.8
C-H: O=C(O)PC[CH]F + hydrogen atom, [H] | 98.2
C-H: O=C(O)P[CH]CF + hydrogen atom, [H] | 97.9
C-C: [CH2]PC(=O)O + [CH2]F | 88.6
P-H: O=C(O)[P]CCF + hydrogen atom, [H] | 81.9
C-P: O=C(O)[PH] + [CH2]CF | 75.3
C-P: O=[C]O + FCC[PH] | 72.4

### O=C(O)PCOC(F)(F)F

C-F: O=C(O)PCO[C](F)F + fluorine atom, [F] | 128.1
C-O: O=[C]PCOC(F)(F)F + hydroxyl radical, [OH] | 102.4
C-O: [O]CPC(=O)O + F[C](F)F | 98.5
C-H: O=C(O)P[CH]OC(F)(F)F + hydrogen atom, [H] | 96.4
C-O: [CH2]PC(=O)O + [O]C(F)(F)F | 91.4
P-H: O=C(O)[P]COC(F)(F)F + hydrogen atom, [H] | 82.1
C-P: O=[C]O + FC(F)(F)OC[PH] | 71.6
C-P: O=C(O)[PH] + [CH2]OC(F)(F)F | 71.5

### O=CCPC1CC1

C-H: O=CCPC1[CH]C1 + hydrogen atom, [H] | 108.7
C-H: O=CCP[C]1CC1 + hydrogen atom, [H] | 102.3
C-H: O=C[CH]PC1CC1 + hydrogen atom, [H] | 90.1
C-H: O=[C]CPC1CC1 + hydrogen atom, [H] | 89.3
C-P: O=CC[PH] + [CH]1CC1 | 83.4
P-H: O=CC[P]C1CC1 + hydrogen atom, [H] | 81.3
C-C: formyl radical, [CH]=O + [CH2]PC1CC1 | 80.9
C-P: [CH2]C=O + [PH]C1CC1 | 66.4